Geometry (calculated, isolated molecules, Å, at the energy minimum)

39
C12H19BrF2N4O
C 1.3302 2.1332 -0.1217
C -0.3456 3.7767 0.3705
H 1.6558 -1.9485 -0.1590
C -0.4661 -1.4400 -1.8179
H 1.1155 -4.2286 0.6497
C -0.0069 0.2010 0.0155
C 1.1141 2.9718 2.1595
H 0.8020 -1.8768 1.3745
C -1.7428 -1.5379 0.3524
H -0.6488 0.7400 0.7163
H 0.6291 -1.2562 -3.4892
H -1.2703 -4.9362 0.8591
H -1.6893 -1.1962 1.3915
N -0.3020 3.4470 -1.0435
Br 2.3490 4.5078 -1.4326
H 0.2339 -3.9042 -0.8341
O -1.4934 -1.7760 -2.3748
C 0.3197 -3.6198 0.2185
H 2.3888 2.1793 0.1249
H 0.0667 4.7681 0.5885
C -0.3863 -1.2325 -0.2930
N 0.5063 2.7238 0.9259
C -1.0031 -3.8812 0.9294
C 1.0032 3.0113 -1.3300
H -0.8858 -3.6521 1.9935
C -2.1110 -3.0190 0.3363
H -2.5173 -0.9541 -0.1456
H -1.3626 3.7041 0.7490
H 1.1018 2.5166 -2.2866
H -3.0385 -3.1601 0.8931
C 0.6978 -2.1484 0.3189
N 1.0303 0.7475 -0.4699
H -0.6639 4.1604 -1.6572
F 1.8956 4.0966 2.1684
F 0.1596 3.1957 3.0937
N 0.7081 -1.2685 -2.4867
H 1.7390 2.1362 2.4663
H 1.3881 -0.6556 -2.0622
H -2.3011 -3.3252 -0.6916
SMILES: NC(=O)C1(/C=N/[C@H]2[C@H](Br)NCN2C(F)F)CCCCC1

46
C18H22N4OS
H -3.0169 -1.1483 -1.2780
C 1.0041 -1.3135 -2.1240
C 0.7504 1.3099 3.1699
C 0.5039 -0.1182 2.9982
H -3.0966 -0.7018 -3.7402
C -0.5882 -4.5176 1.6282
H 0.8875 1.5033 4.2364
H -2.8413 0.7704 -2.8171
C 0.2011 3.4515 2.0874
C -0.0553 0.7805 -2.9891
C -1.0932 0.0967 -3.8728
H -0.6769 -0.8415 -4.2470
H -1.1532 2.3584 3.4262
C 1.9954 1.8160 2.4554
H 0.1756 4.2449 2.8355
H -1.2975 0.7226 -4.7427
H -0.7974 -5.1554 0.7831
H 2.3645 3.9288 1.7543
N 0.9014 -2.3731 -1.2922
H -0.4315 1.7567 -2.6695
H 1.4777 -3.1664 -1.5093
H 2.2318 0.8372 -1.3134
C -2.0980 -0.9956 -1.8460
C 0.2395 -0.0371 -1.7193
C -1.0645 -0.3003 -0.9654
H 2.9370 1.9204 0.4732
O 1.7154 -1.3360 -3.1155
S -0.2726 -3.7784 3.8781
H 0.3775 -2.3810 -0.4304
C -0.4302 2.1630 2.6365
N 0.9265 1.2331 0.2456
H -1.4533 0.6698 -0.6457
C 1.2282 0.7343 -0.8815
H -0.8807 -0.8589 -0.0465
H 0.8707 0.9367 -3.5402
H -1.7332 -1.9863 -2.1312
N -0.2781 -3.2068 1.4291
C -0.0717 -2.6457 2.6069
H 2.9519 1.6453 2.9269
C 0.2550 -1.2877 2.8156
N -0.6351 -5.0058 2.8466
C 1.6479 3.1213 1.7904
H -0.3342 3.8091 1.2082
C -2.3802 -0.1801 -3.1038
H -0.9233 1.6182 1.8388
C 1.9598 1.9074 0.9505
SMILES: NC(=O)C1(/C=N/[C@H]2[C@H]3CC[C@@H](C#Cc4ncns4)[C@H]32)CCCCC1